Computed reaction enthalpies from bond strengths (gas phase, 298.15 K, bond dissociation enthalpies in kJ/mol, from a machine-learned potential, ±2 kJ/mol)

C#CCCC(N)(S)C#N + hydrogen ([H][H]) → C#CCCC(N)S + hydrogen cyanide (C#N); broken C-C in C#CCCC(N)(S)C#N 441, H-H in hydrogen ([H][H]) 435; formed C-H in C#CCCC(N)S 374, C-H in hydrogen cyanide (C#N) 528; ΔH 876 - 902 = -26 kJ/mol